## Geometry and vibrations, computed (isolated molecules, Å, at the energy minimum)

### C1CCS[C@H]2O[C@@H]3OCS[C@@]32CC1, C9H14O2S2

27
C1CCS[C@H]2O[C@@H]3OCS[C@@]32CC1
C -1.07 1.70 0.57
C 0.24 0.21 2.23
S -0.72 -2.04 0.84
C 0.04 0.01 -1.06
H -1.07 -0.97 -2.80
C 0.04 -1.30 2.31
H -1.91 0.37 2.04
H 2.56 -0.86 -2.33
O 0.80 -0.49 -3.32
H -1.14 1.79 2.70
H 0.99 -1.80 2.50
C -1.03 1.02 1.94
H -1.48 1.39 -1.51
H -0.19 2.33 0.46
H -0.63 -1.55 3.13
H 0.66 0.52 3.19
C -0.09 -0.86 -2.34
H -1.93 2.38 0.56
C 0.41 -1.34 -0.37
S 1.46 1.07 -1.36
H 2.56 0.54 -3.45
C -1.20 0.78 -0.64
O 0.30 -2.04 -1.62
H -2.01 0.07 -0.48
H 1.01 0.44 1.49
C 1.98 -0.02 -2.72
H 1.42 -1.37 0.03

Vibrational wavenumbers, cm⁻¹: 70, 123, 135, 172, 195, 219, 233, 274, 303, 324, 334, 368, 441, 470, 506, 545, 582, 667, 674, 746, 780, 788, 796, 822, 899, 916, 947, 949, 968, 984, 1004, 1013, 1043, 1058, 1062, 1103, 1127, 1136, 1169, 1192, 1218, 1240, 1252, 1258, 1286, 1290, 1318, 1322, 1328, 1331, 1369, 1386, 1393, 1402, 1403, 1470, 1473, 1491, 1495, 1504, 1509, 3020, 3031, 3032, 3034, 3038, 3047, 3066, 3066, 3072, 3080, 3083, 3102, 3119, 3160
Zero-point energy: 141.3 kcal/mol
Entropy at 298.15 K (vibrations below 60 cm^-1 counted as 60): 441.4 J/(mol K)
Rotational constants (GHz): 1.035, 0.562, 0.453

### OCCCOC(=S)CC1CC1, C8H14O2S

25
OCCCOC(=S)CC1CC1
C -2.07 -0.42 -2.20
H -2.69 -1.20 -1.79
H -1.05 -1.83 -3.59
C 1.43 1.02 2.53
C -0.39 -1.35 0.43
H 1.31 1.34 3.57
C -1.08 -0.80 -3.27
H -2.53 0.55 -2.25
H -0.09 0.46 -1.75
H 2.02 3.02 2.02
C -0.60 -0.49 -1.88
H -0.88 -0.08 -4.05
H 0.97 -1.76 -1.15
S -1.60 -2.01 1.28
O 1.85 1.97 0.31
H 0.38 -0.85 2.92
C 1.38 2.24 1.62
H -0.66 0.46 2.36
H 0.36 2.63 1.59
H -0.61 -2.55 -1.30
C -0.10 -1.63 -1.02
O 0.48 -0.45 0.90
C 0.33 0.01 2.26
H 2.40 0.54 2.44
H 1.44 1.15 0.02

Vibrational wavenumbers, cm⁻¹: 29, 40, 64, 67, 108, 140, 178, 219, 286, 323, 340, 369, 404, 428, 483, 559, 646, 759, 779, 812, 838, 849, 895, 912, 944, 959, 979, 1008, 1054, 1069, 1079, 1116, 1124, 1137, 1146, 1202, 1219, 1231, 1239, 1247, 1254, 1295, 1315, 1349, 1380, 1399, 1416, 1421, 1452, 1471, 1474, 1481, 1508, 1519, 1524, 2994, 3046, 3049, 3055, 3096, 3103, 3114, 3124, 3145, 3150, 3164, 3232, 3245, 3828
Zero-point energy: 134.2 kcal/mol
Entropy at 298.15 K (vibrations below 60 cm^-1 counted as 60): 467.2 J/(mol K)
Rotational constants (GHz): 1.168, 0.618, 0.444

### C=COC(=O)CP(C)C, C6H11O2P

20
C=COC(=O)CP(C)C
H -1.65 1.09 -1.20
C 0.31 -1.26 -1.17
H 1.69 3.32 -0.79
H 0.46 -0.80 -2.14
P -1.53 -1.31 -0.85
C 1.07 -0.51 -0.12
H -1.28 -3.15 0.71
O 1.26 0.78 -0.49
H -1.26 0.75 0.50
H -0.89 -1.62 1.52
C 1.88 1.61 0.42
H 0.65 -2.29 -1.19
H -2.58 -2.06 1.18
C -1.56 -2.10 0.81
H 2.19 1.13 1.33
O 1.43 -0.96 0.94
H 2.52 3.54 0.86
C -1.85 0.43 -0.36
H -2.91 0.51 -0.10
C 2.03 2.90 0.14

Vibrational wavenumbers, cm⁻¹: 32, 56, 88, 121, 178, 186, 215, 229, 253, 258, 324, 411, 455, 578, 679, 714, 718, 728, 781, 792, 839, 870, 887, 928, 947, 974, 990, 1021, 1132, 1180, 1212, 1282, 1319, 1324, 1338, 1429, 1456, 1462, 1468, 1479, 1481, 1699, 1793, 3031, 3034, 3080, 3118, 3124, 3130, 3130, 3146, 3175, 3236, 3277
Zero-point energy: 101.2 kcal/mol
Entropy at 298.15 K (vibrations below 60 cm^-1 counted as 60): 437.9 J/(mol K)
Rotational constants (GHz): 2.461, 0.822, 0.735

### OCc1ocnc1/C=N/O, C5H6N2O3

16
OCc1ocnc1/C=N/O
C -0.39 -0.84 0.23
C 0.73 -0.57 -0.50
C 0.61 -2.67 -0.08
H 2.24 0.45 -1.56
O 1.38 -1.75 -0.70
H -2.07 2.93 1.12
H -2.33 -0.35 1.12
H 0.76 1.86 0.36
O -2.33 2.01 1.17
C 1.31 0.69 -1.06
C -1.41 0.06 0.72
O 1.61 1.63 -0.05
H 0.94 -3.69 -0.13
N -1.22 1.33 0.68
H 0.62 1.11 -1.79
N -0.45 -2.20 0.48

Vibrational wavenumbers, cm⁻¹: 72, 107, 139, 160, 190, 284, 359, 385, 402, 457, 474, 607, 649, 695, 766, 830, 850, 949, 959, 967, 1008, 1079, 1137, 1141, 1206, 1258, 1284, 1311, 1360, 1403, 1458, 1476, 1496, 1554, 1654, 1678, 3020, 3126, 3158, 3288, 3710, 3840
Zero-point energy: 74.3 kcal/mol
Entropy at 298.15 K (vibrations below 60 cm^-1 counted as 60): 393.8 J/(mol K)
Rotational constants (GHz): 2.080, 1.070, 0.731